Conformers (computed, isolated molecules, atoms numbered as in the SMILES, hydrogens last, ±0.1 kcal/mol)

**CC(C)(C)CC(=O)/C=C(/O)S**

{"conformer": "1", "shape": "C1-C2-C5-C6 65°; C2-C5-C6-O7 -80°; C5-C6-C8-C9 -178°; C8-C9-O10-H24 0°; C8-C9-S11-H25 0°", "energy_above_the_lowest_kcal_per_mol": 0.00}
{"conformer": "2", "shape": "C1-C2-C5-C6 180°; C2-C5-C6-O7 1°; C5-C6-C8-C9 -180°; C8-C9-O10-H24 180°; C8-C9-S11-H25 0°", "energy_above_the_lowest_kcal_per_mol": 0.08}

**CC(C)(C)CC(=O)/C=C(\O)S**

{"conformer": "1", "shape": "C1-C2-C5-C6 -58°; C2-C5-C6-O7 -79°; C5-C6-C8-C9 -180°; C8-C9-O10-H24 0°; C8-C9-S11-H25 180°; hydrogen bond O10-H···O7 1.55 Å", "energy_above_the_lowest_kcal_per_mol": 0.00}
{"conformer": "2", "shape": "C1-C2-C5-C6 -176°; C2-C5-C6-O7 -79°; C5-C6-C8-C9 -180°; C8-C9-O10-H24 0°; C8-C9-S11-H25 0°; hydrogen bond O10-H···O7 1.55 Å", "energy_above_the_lowest_kcal_per_mol": 0.70}
{"conformer": "3", "shape": "C1-C2-C5-C6 -180°; C2-C5-C6-O7 0°; C5-C6-C8-C9 -180°; C8-C9-O10-H24 0°; C8-C9-S11-H25 -180°; hydrogen bond O10-H···O7 1.59 Å", "energy_above_the_lowest_kcal_per_mol": 0.88}
{"conformer": "4", "shape": "C1-C2-C5-C6 -64°; C2-C5-C6-O7 9°; C5-C6-C8-C9 -179°; C8-C9-O10-H24 0°; C8-C9-S11-H25 0°; hydrogen bond O10-H···O7 1.59 Å", "energy_above_the_lowest_kcal_per_mol": 1.60}

**C=C[C@H](OC(=O)COC)c1ccc(C)cc1**

{"conformer": "1", "shape": "C1-C2-C3-O4 0°; C2-C3-O4-C5 154°; C3-O4-C5-O6 -3°; O4-C5-C7-O8 179°; C5-C7-O8-C9 74°", "energy_above_the_lowest_kcal_per_mol": 0.00}
{"conformer": "2", "shape": "C1-C2-C3-O4 -115°; C2-C3-O4-C5 85°; C3-O4-C5-O6 3°; O4-C5-C7-O8 -179°; C5-C7-O8-C9 -73°", "energy_above_the_lowest_kcal_per_mol": 0.78}
{"conformer": "3", "shape": "C1-C2-C3-O4 131°; C2-C3-O4-C5 153°; C3-O4-C5-O6 -4°; O4-C5-C7-O8 10°; C5-C7-O8-C9 75°", "energy_above_the_lowest_kcal_per_mol": 1.11}
{"conformer": "4", "shape": "C1-C2-C3-O4 130°; C2-C3-O4-C5 153°; C3-O4-C5-O6 -4°; O4-C5-C7-O8 7°; C5-C7-O8-C9 77°", "energy_above_the_lowest_kcal_per_mol": 1.15}
{"conformer": "5", "shape": "C1-C2-C3-O4 -123°; C2-C3-O4-C5 155°; C3-O4-C5-O6 -3°; O4-C5-C7-O8 -17°; C5-C7-O8-C9 -74°", "energy_above_the_lowest_kcal_per_mol": 1.16}

**NC[C@H](N)n1cc(COc2ccccc2CC(N)=O)cn1**

{"conformer": "1", "shape": "H22-N1-C2-C3 -164°; N1-C2-C3-N4 50°; C2-C3-N4-H27 -44°; C2-C3-N5-C6 -143°; C6-C7-C8-O9 -77°; hydrogen bond N4-H···O19 2.11 Å", "energy_above_the_lowest_kcal_per_mol": 0.00}
{"conformer": "2", "shape": "H22-N1-C2-C3 -56°; N1-C2-C3-N4 177°; C2-C3-N4-H27 -58°; C2-C3-N5-C6 71°; C6-C7-C8-O9 18°", "energy_above_the_lowest_kcal_per_mol": 2.36}
{"conformer": "3", "shape": "H22-N1-C2-C3 -79°; N1-C2-C3-N4 -62°; C2-C3-N4-H27 160°; C2-C3-N5-C6 86°; C6-C7-C8-O9 -87°", "energy_above_the_lowest_kcal_per_mol": 4.21}
{"conformer": "4", "shape": "H22-N1-C2-C3 79°; N1-C2-C3-N4 180°; C2-C3-N4-H27 -64°; C2-C3-N5-C6 31°; C6-C7-C8-O9 -35°", "energy_above_the_lowest_kcal_per_mol": 5.13}
{"conformer": "5", "shape": "H22-N1-C2-C3 -70°; N1-C2-C3-N4 52°; C2-C3-N4-H27 -68°; C2-C3-N5-C6 -106°; C6-C7-C8-O9 -103°", "energy_above_the_lowest_kcal_per_mol": 5.61}

**F[C@H](CCl)Cc1ccc(Cl)cc1**

{"conformer": "1", "shape": "F1-C2-C3-Cl4 174°; F1-C2-C5-C6 66°; C2-C5-C6-C7 -79°", "energy_above_the_lowest_kcal_per_mol": 0.00}
{"conformer": "2", "shape": "F1-C2-C3-Cl4 171°; F1-C2-C5-C6 -66°; C2-C5-C6-C7 81°", "energy_above_the_lowest_kcal_per_mol": 0.89}
{"conformer": "3", "shape": "F1-C2-C3-Cl4 66°; F1-C2-C5-C6 -173°; C2-C5-C6-C7 -107°", "energy_above_the_lowest_kcal_per_mol": 1.51}
{"conformer": "4", "shape": "F1-C2-C3-Cl4 -68°; F1-C2-C5-C6 -64°; C2-C5-C6-C7 79°", "energy_above_the_lowest_kcal_per_mol": 1.67}
{"conformer": "5", "shape": "F1-C2-C3-Cl4 65°; F1-C2-C5-C6 -62°; C2-C5-C6-C7 -100°", "energy_above_the_lowest_kcal_per_mol": 1.96}

**C#CC[C@H]1C(=O)NC(=O)[C@H]1P(C)C**

{"conformer": "1", "shape": "C2-C3-C4-C5 170°; C8-C10-P11-C12 38°", "energy_above_the_lowest_kcal_per_mol": 0.00}
{"conformer": "2", "shape": "C2-C3-C4-C5 161°; C8-C10-P11-C12 -58°", "energy_above_the_lowest_kcal_per_mol": 1.19}
{"conformer": "3", "shape": "C2-C3-C4-C5 -52°; C8-C10-P11-C12 -74°", "energy_above_the_lowest_kcal_per_mol": 1.36}
{"conformer": "4", "shape": "C2-C3-C4-C5 75°; C8-C10-P11-C12 40°", "energy_above_the_lowest_kcal_per_mol": 2.06}
{"conformer": "5", "shape": "C2-C3-C4-C5 162°; C8-C10-P11-C12 -61°", "energy_above_the_lowest_kcal_per_mol": 3.45}